**Computed electron affinities of radicals (isolated molecules, 298.15 K, from a machine-learned potential, ±2 kJ/mol)**

radical: anion | electron affinity (kJ/mol)
[CH2]C(=O)c1ncccc1C#N: [CH2-]C(=O)c1ncccc1C#N | 235.8